Enthalpies of isomers, computed (gas phase, 298.15 K, ±0.013 eV)

C13H11N5S:

isomer: ΔH relative to the lowest isomer listed (eV)
NCc1cc2ccccc2cc1/N=C/c1nnns1: 0.000
NCc1cc2ccccc2cc1/N=C\c1nnns1: 0.104

C4H9BrO:

CC[C@H](Br)OC: 0.535
COC[C@H](C)Br: 0.692
CC(C)(Br)CO: 0.071
CC(C)(O)CBr: 0.000

C8H9ClS:

C#C/C=C/S[C@H](C=C)CCl: 0.026
C#C/C=C\S[C@H](C=C)CCl: 0.000

C19H27N2P:

CP(C)[C@H]1CCCC[C@H](C#C[C@H]2CCc3ncncc3C2)C1: 0.000
CP(C)[C@H]1CCCC[C@@H](C#C[C@H]2CCc3ncncc3C2)C1: 0.022
CP(C)[C@H]1CCCC[C@H](C#C[C@@H]2CCc3ncncc3C2)C1: 0.005
CP(C)[C@H]1CCCC[C@@H](C#C[C@@H]2CCc3ncncc3C2)C1: 0.039